# Calculated acidities (gas phase, 298.15 K, machine-learned potential, ±2 kJ/mol)

## CC(=O)Nc1cccc(C(=O)NCOC(C)=O)c1

{"ion_formed": "CC(=O)[N-]c1cccc(C(=O)NCOC(C)=O)c1", "atom": "N", "deprotonation_enthalpy_kj_per_mol": 1428.4}
{"ion_formed": "CC(=O)Nc1cccc(C(=O)[N-]COC(C)=O)c1", "atom": "N", "deprotonation_enthalpy_kj_per_mol": 1441.6}
{"ion_formed": "[CH2-]C(=O)OCNC(=O)c1cccc(NC(C)=O)c1", "atom": "C", "deprotonation_enthalpy_kj_per_mol": 1500.3}
{"ion_formed": "[CH2-]C(=O)Nc1cccc(C(=O)NCOC(C)=O)c1", "atom": "C", "deprotonation_enthalpy_kj_per_mol": 1510.3}

## CSCNc1cccc(C(C)C)c1

{"ion_formed": "CSC[N-]c1cccc(C(C)C)c1", "atom": "N", "deprotonation_enthalpy_kj_per_mol": 1489.9}

## COC(C)CO

{"ion_formed": "COC(C)C[O-]", "atom": "O", "deprotonation_enthalpy_kj_per_mol": 1568.7}